Conformers (calculated, isolated molecules, atoms numbered as in the SMILES, hydrogens last, ±0.1 kcal/mol)

c1ccc(CCCc2n[nH]c3c2CCC3)cc1

{"conformer": "1", "shape": "C3-C4-C5-C6 -113°; C4-C5-C6-C7 79°; C5-C6-C7-C8 -61°; C6-C7-C8-N9 120°", "energy_above_the_lowest_kcal_per_mol": 0.00}
{"conformer": "2", "shape": "C3-C4-C5-C6 -84°; C4-C5-C6-C7 -67°; C5-C6-C7-C8 -65°; C6-C7-C8-N9 109°", "energy_above_the_lowest_kcal_per_mol": 0.79}
{"conformer": "3", "shape": "C3-C4-C5-C6 -89°; C4-C5-C6-C7 -68°; C5-C6-C7-C8 -62°; C6-C7-C8-N9 120°", "energy_above_the_lowest_kcal_per_mol": 0.80}
{"conformer": "4", "shape": "C3-C4-C5-C6 70°; C4-C5-C6-C7 57°; C5-C6-C7-C8 59°; C6-C7-C8-N9 45°", "energy_above_the_lowest_kcal_per_mol": 0.95}
{"conformer": "5", "shape": "C3-C4-C5-C6 103°; C4-C5-C6-C7 -57°; C5-C6-C7-C8 -58°; C6-C7-C8-N9 -42°", "energy_above_the_lowest_kcal_per_mol": 0.95}

C=C(/C=C\C(N)=O)[N+](=O)[O-]

{"conformer": "1", "shape": "C1-C2-C3-C4 37°; C3-C4-C5-N6 149°; C4-C5-N6-H15 -174°; C1-C2-N8-O9 -176°", "energy_above_the_lowest_kcal_per_mol": 0.00}
{"conformer": "2", "shape": "C1-C2-C3-C4 -42°; C3-C4-C5-N6 -79°; C4-C5-N6-H15 179°; C1-C2-N8-O9 177°", "energy_above_the_lowest_kcal_per_mol": 0.37}
{"conformer": "3", "shape": "C1-C2-C3-C4 -143°; C3-C4-C5-N6 40°; C4-C5-N6-H15 17°; C1-C2-N8-O9 -150°", "energy_above_the_lowest_kcal_per_mol": 3.04}

OB(O)[C@@H]1C=CCC[C@@H]1Cl

{"conformer": "1", "shape": "H11-O1-B2-O3 -171°; O1-B2-O3-H12 2°; O1-B2-C4-C5 133°", "energy_above_the_lowest_kcal_per_mol": 0.00}
{"conformer": "2", "shape": "H11-O1-B2-O3 180°; O1-B2-O3-H12 172°; O1-B2-C4-C5 11°", "energy_above_the_lowest_kcal_per_mol": 1.93}
{"conformer": "3", "shape": "H11-O1-B2-O3 -2°; O1-B2-O3-H12 5°; O1-B2-C4-C5 -3°", "energy_above_the_lowest_kcal_per_mol": 3.75}
{"conformer": "4", "shape": "H11-O1-B2-O3 -4°; O1-B2-O3-H12 1°; O1-B2-C4-C5 72°", "energy_above_the_lowest_kcal_per_mol": 4.17}

OB(O)[C@@H]1C=CCC[C@H]1Cl

{"conformer": "1", "shape": "H11-O1-B2-O3 0°; O1-B2-O3-H12 -178°; O1-B2-C4-C5 -170°", "energy_above_the_lowest_kcal_per_mol": 0.00}
{"conformer": "2", "shape": "H11-O1-B2-O3 180°; O1-B2-O3-H12 -178°; O1-B2-C4-C5 19°", "energy_above_the_lowest_kcal_per_mol": 2.42}
{"conformer": "3", "shape": "H11-O1-B2-O3 -2°; O1-B2-O3-H12 0°; O1-B2-C4-C5 97°", "energy_above_the_lowest_kcal_per_mol": 3.65}
{"conformer": "4", "shape": "H11-O1-B2-O3 -1°; O1-B2-O3-H12 0°; O1-B2-C4-C5 -55°", "energy_above_the_lowest_kcal_per_mol": 3.66}

CC(=O)CC(=O)NCC(C)C

{"conformer": "1", "shape": "C1-C2-C4-C5 136°; C2-C4-C5-O6 -140°; C4-C5-N7-C8 -177°; C5-N7-C8-C9 81°; N7-C8-C9-C10 -176°; hydrogen bond N7-H···O3 2.01 Å", "energy_above_the_lowest_kcal_per_mol": 0.00}
{"conformer": "2", "shape": "C1-C2-C4-C5 132°; C2-C4-C5-O6 -135°; C4-C5-N7-C8 -175°; C5-N7-C8-C9 81°; N7-C8-C9-C10 -175°; hydrogen bond N7-H···O3 2.04 Å", "energy_above_the_lowest_kcal_per_mol": 0.01}
{"conformer": "3", "shape": "C1-C2-C4-C5 116°; C2-C4-C5-O6 -129°; C4-C5-N7-C8 -174°; C5-N7-C8-C9 99°; N7-C8-C9-C10 -62°; hydrogen bond N7-H···O3 2.10 Å", "energy_above_the_lowest_kcal_per_mol": 0.35}
{"conformer": "4", "shape": "C1-C2-C4-C5 -149°; C2-C4-C5-O6 149°; C4-C5-N7-C8 179°; C5-N7-C8-C9 -100°; N7-C8-C9-C10 63°; hydrogen bond N7-H···O3 1.96 Å", "energy_above_the_lowest_kcal_per_mol": 0.37}
{"conformer": "5", "shape": "C1-C2-C4-C5 -145°; C2-C4-C5-O6 150°; C4-C5-N7-C8 179°; C5-N7-C8-C9 150°; N7-C8-C9-C10 173°; hydrogen bond N7-H···O3 1.96 Å", "energy_above_the_lowest_kcal_per_mol": 1.05}

CC(C)(C)[C@@H](CO)CC(F)F

{"conformer": "1", "shape": "C1-C2-C5-C6 167°; C2-C5-C6-O7 179°; C5-C6-O7-H24 179°; C2-C5-C8-C9 142°; C5-C8-C9-F10 180°", "energy_above_the_lowest_kcal_per_mol": 0.00}
{"conformer": "2", "shape": "C1-C2-C5-C6 -180°; C2-C5-C6-O7 78°; C5-C6-O7-H24 83°; C2-C5-C8-C9 173°; C5-C8-C9-F10 77°", "energy_above_the_lowest_kcal_per_mol": 0.93}
{"conformer": "3", "shape": "C1-C2-C5-C6 -180°; C2-C5-C6-O7 -176°; C5-C6-O7-H24 50°; C2-C5-C8-C9 103°; C5-C8-C9-F10 62°", "energy_above_the_lowest_kcal_per_mol": 1.43}
{"conformer": "4", "shape": "C1-C2-C5-C6 -170°; C2-C5-C6-O7 -165°; C5-C6-O7-H24 -168°; C2-C5-C8-C9 -58°; C5-C8-C9-F10 -61°", "energy_above_the_lowest_kcal_per_mol": 2.85}
{"conformer": "5", "shape": "C1-C2-C5-C6 -165°; C2-C5-C6-O7 -173°; C5-C6-O7-H24 -90°; C2-C5-C8-C9 -76°; C5-C8-C9-F10 -58°", "energy_above_the_lowest_kcal_per_mol": 3.83}